**Tautomeric equilibria, calculated (isolated molecules, 298.15 K, ±1.2 kJ/mol)**

{"tautomer_a": "CCC=[N+]([O-])O", "tautomer_b": "CCC[N+](=O)[O-]", "delta_h_a_to_b_kj_per_mol": -49.8, "delta_g_a_to_b_kj_per_mol": -49.4}